A relaxed molecule: calculated positions (Å); atoms in the order of the SMILES, hydrogens last

**CC(=O)/N=C\C1CCC1**

atom  x (Å)   y (Å)   z (Å)
C1    0.756   -2.405  -2.104
C2    0.415   -2.222  -0.652
O3    -0.552  -2.713  -0.118
N4    1.382   -1.498  0.070
C5    1.123   -0.332  0.504
C6    -0.127  0.454   0.320
C7    0.001   1.977   0.073
C8    -1.215  2.187   0.998
C9    -0.927  0.797   1.605
H10   0.012   -3.038  -2.576
H11   1.746   -2.847  -2.197
H12   0.786   -1.433  -2.596
H13   1.901   0.151   1.097
H14   -0.783  -0.014  -0.413
H15   0.914   2.362   0.529
H16   -0.059  2.327   -0.955
H17   -1.205  3.046   1.665
H18   -2.146  2.184   0.434
H19   -1.760  0.145   1.851
H20   -0.261  0.872   2.464

Bonds of each atom but hydrogen, with their lengths:
C1: C2 1.503, H10 1.085, H11 1.088, H12 1.090
C2: C1 1.503, O3 1.209, N4 1.407
O3: C2 1.209
N4: C2 1.407, C5 1.271
C5: N4 1.271, C6 1.488, H13 1.091
C6: C5 1.488, C7 1.548, C9 1.552, H14 1.089
C7: C6 1.548, C8 1.542, H15 1.091, H16 1.088
C8: C7 1.542, C9 1.544, H17 1.088, H18 1.089
C9: C6 1.552, C8 1.544, H19 1.086, H20 1.090

Double bonds: C2=O3, N4=C5

Angles: C1–C2–O3 124°, C1–C2–N4 114°, O3–C2–N4 122°, C2–N4–C5 120°, N4–C5–C6 128°, C5–C6–C7 118°, C5–C6–C9 117°, C7–C6–C9 88°, C6–C7–C8 88°, C7–C8–C9 88°, C6–C9–C8 88°